# Reaction energies (calculated, gas phase, 298.15 K, ±3 kJ/mol)

reaction	ΔH (kJ/mol)
COP(C)(=O)OCC(F)F + C = CC(F)F + COP(C)(=O)OC	9
COP(C)(=O)OCC(F)F + O = CO + CP(=O)(O)OCC(F)F	11
COP(C)(=O)OCC(F)F + C = CCOP(C)(=O)OC + FCF	26
COP(C)(=O)OCC(F)F + ClCl = COP(C)(=O)OC(Cl)C(F)F + Cl	-122
COP(C)(=O)OCC1CO1 + O = COP(C)(=O)O + OCC1CO1	5
COP(C)(=O)OCC1CO1 + C = CC1CO1 + COP(C)(=O)OC	22
COP(C)(=O)OCC1CO1 + ClCl = CP(=O)(OCCl)OCC1CO1 + Cl	-120
COP(C)(=O)OCC1CO1 + O = COP(C)(=O)OCC(O)CO	-108
COP(C)(=O)OCC=O + O = CO + CP(=O)(O)OCC=O	2
COP(C)(=O)OCC=O + O = COP(C)(=O)O + O=CCO	0
COP(C)(=O)OCC=O + C = CC=O + COP(C)(=O)OC	16
COP(C)(=O)OCC=O + CN = CN=CCOP(C)(=O)OC + O	-22
COP(C)(=O)OCCC#N + C = C#N + CCCOP(C)(=O)OC	41
COP(C)(=O)OCCC#N + C = CCC#N + COP(C)(=O)OC	25
COP(C)(=O)OCCC#N + ClCl = COP(C)(=O)OC(Cl)CC#N + Cl	-123
COP(C)(=O)OCCC#N + O = CO + CP(=O)(O)OCCC#N	9